Computed enthalpies of homolysis (gas phase, 298.15 K, machine-learned potential, ±2 kJ/mol):

**c1nncc2[nH]nnc12**

bond: radicals formed, enthalpy of homolysis (kJ/mol)
C-H: [c]1nncc2[nH]nnc12 + [H] (hydrogen atom), 457.1
C-H: [c]1nncc2nn[nH]c12 + [H] (hydrogen atom), 450.9
N-H: c1nncc2c1[N]N=N2 + [H] (hydrogen atom), 463.5

**c1nncc2c1CCO2**

C-H: [c]1nncc2c1CCO2 + [H] (hydrogen atom), 455.6
C-H: [c]1nncc2c1OCC2 + [H] (hydrogen atom), 458.0
C-H: [CH]1COc2cnncc21 + [H] (hydrogen atom), 361.4
C-H: [CH]1Cc2cnncc2O1 + [H] (hydrogen atom), 398.9

**c1nncc2c1CCSC2**

C-H: [c]1nncc2c1CCSC2 + [H] (hydrogen atom), 452.2
C-H: [c]1nncc2c1CSCC2 + [H] (hydrogen atom), 452.1
C-H: [CH]1CSCc2cnncc21 + [H] (hydrogen atom), 364.6
C-H: [CH]1Cc2cnncc2CS1 + [H] (hydrogen atom), 386.9
C-H: [CH]1SCCc2cnncc21 + [H] (hydrogen atom), 333.6

**c1nncc2c1CO2**

C-H: [c]1nncc2c1CO2 + [H] (hydrogen atom), 458.6
C-H: [c]1nncc2c1OC2 + [H] (hydrogen atom), 457.2
C-H: [CH]1Oc2cnncc21 + [H] (hydrogen atom), 400.9

**c1nncc2cocc12**

C-H: [c]1nncc2cocc12 + [H] (hydrogen atom), 442.9
C-H: [c]1occ2cnncc12 + [H] (hydrogen atom), 505.2

**c1nncc2nocc12**

C-H: [c]1nncc2nocc12 + [H] (hydrogen atom), 445.8
C-H: [c]1nncc2conc12 + [H] (hydrogen atom), 449.9
C-H: [c]1onc2cnncc12 + [H] (hydrogen atom), 499.8

**c1nncc2nscc12**

C-H: [c]1nncc2nscc12 + [H] (hydrogen atom), 445.4
C-H: [c]1nncc2csnc12 + [H] (hydrogen atom), 450.4
C-H: [c]1snc2cnncc12 + [H] (hydrogen atom), 494.5

**c1nncn1CNC1CNCC2CNCCCC21**

C-N: C1=NN=C[N]1 + [CH2]NC1CNCC2CNCCCC21, 342.0
C-N: [CH2]n1cnnc1 + [NH]C1CNCC2CNCCCC12, 331.8
C-N: [NH]Cn1cnnc1 + [CH]1CNCC2CNCCCC12, 360.7
C-H: [c]1nncn1CNC1CNCC2CNCCCC21 + [H] (hydrogen atom), 496.4
C-H: [CH](NC1CNCC2CNCCCC21)n1cnnc1 + [H] (hydrogen atom), 389.8
N-H: c1nncn1C[N]C1CNCC2CNCCCC21 + [H] (hydrogen atom), 399.5
C-H: c1nncn1CN[C]1CNCC2CNCCCC12 + [H] (hydrogen atom), 389.3
C-H: [CH]1NCC2CNCCCC2C1NCn1cnnc1 + [H] (hydrogen atom), 377.4
N-H: c1nncn1CNC1C[N]CC2CNCCCC21 + [H] (hydrogen atom), 392.8
C-H: [CH]1NCC(NCn2cnnc2)C2CCCNCC12 + [H] (hydrogen atom), 385.6
C-H: c1nncn1CNC1CNC[C]2CNCCCC21 + [H] (hydrogen atom), 403.1
C-H: [CH]1NCCCC2C1CNCC2NCn1cnnc1 + [H] (hydrogen atom), 383.9
N-H: c1nncn1CNC1CNCC2C[N]CCCC21 + [H] (hydrogen atom), 390.6
C-H: [CH]1CCC2C(CN1)CNCC2NCn1cnnc1 + [H] (hydrogen atom), 373.9
C-H: [CH]1CNCC2CNCC(NCn3cnnc3)C2C1 + [H] (hydrogen atom), 399.6
C-H: [CH]1CCNCC2CNCC(NCn3cnnc3)C12 + [H] (hydrogen atom), 398.8
C-H: c1nncn1CNC1CNCC2CNCCC[C]21 + [H] (hydrogen atom), 398.0